Proton affinities (calculated, isolated molecules, 298.15 K, ±3 kJ/mol)

COc1ccc(C#CCCC(C)=O)cc1:

| ion formed | atom | proton affinity (kJ/mol) |
| --- | --- | --- |
| COc1ccc(C#CCCC(C)=[OH+])cc1 | O | 878 |
| C[OH+]c1ccc(C#CCCC(C)=O)cc1 | O | 791 |

COc1ccc(C#CCc2ccc(Cl)cc2)cc1:

| ion formed | atom | proton affinity (kJ/mol) |
| --- | --- | --- |
| C[OH+]c1ccc(C#CCc2ccc(Cl)cc2)cc1 | O | 782 |

COc1ccc(C#CCc2ccncc2)cc1:

| ion formed | atom | proton affinity (kJ/mol) |
| --- | --- | --- |
| COc1ccc(C#CCc2cc[nH+]cc2)cc1 | N | 958 |
| C[OH+]c1ccc(C#CCc2ccncc2)cc1 | O | 778 |

COc1ccc(CC#CC2CC2)cc1:

| ion formed | atom | proton affinity (kJ/mol) |
| --- | --- | --- |
| C[OH+]c1ccc(CC#CC2CC2)cc1 | O | 800 |